Conformers, calculated (isolated molecules, atoms numbered as in the SMILES, hydrogens last, machine-learned potential, ±0.1 kcal/mol):

CS(=O)(=O)[C@@H]1C[C@@H]1c1ccncc1

conformer	shape	relative energy (kcal/mol)
1	C1-S2-C5-C6 135°; C6-C7-C8-C9 -2°	0.00
2	C1-S2-C5-C6 -90°; C6-C7-C8-C9 -142°	1.37
3	C1-S2-C5-C6 24°; C6-C7-C8-C9 42°	3.22

CS(=O)(=O)[C@@H]1C[C@H]1c1ccncc1

conformer	shape	relative energy (kcal/mol)
1	C1-S2-C5-C6 -81°; C6-C7-C8-C9 140°	0.00
2	C1-S2-C5-C6 149°; C6-C7-C8-C9 136°	0.58
3	C1-S2-C5-C6 19°; C6-C7-C8-C9 137°	4.47

C[S@@](=O)C1CC1

conformer	shape	relative energy (kcal/mol)
1	C1-S2-C4-C5 -148°	0.00
2	C1-S2-C4-C5 160°	1.14

C[S@@](=O)[C@@H]1C[C@H]1C(N)=O

conformer	shape	relative energy (kcal/mol)
1	C1-S2-C4-C5 -79°; C5-C6-C7-N8 -145°; C6-C7-N8-H17 178°	0.00
2	C1-S2-C4-C5 161°; C5-C6-C7-N8 -148°; C6-C7-N8-H17 173°	2.49

C[S@@](=O)[C@H]1C[C@@H]1C(N)=O

conformer	shape	relative energy (kcal/mol)
1	C1-S2-C4-C5 -150°; C5-C6-C7-N8 145°; C6-C7-N8-H17 -10°	0.00
2	C1-S2-C4-C5 99°; C5-C6-C7-N8 155°; C6-C7-N8-H17 15°	1.78

C[S@@](=O)[C@@H]1C[C@H]1CC(=O)O

conformer	shape	relative energy (kcal/mol)
1	C1-S2-C4-C5 161°; C5-C6-C7-C8 154°; C6-C7-C8-O9 1°; C7-C8-O10-H20 -180°	0.00
2	C1-S2-C4-C5 -79°; C5-C6-C7-C8 148°; C6-C7-C8-O9 -9°; C7-C8-O10-H20 179°	0.53
3	C1-S2-C4-C5 -78°; C5-C6-C7-C8 35°; C6-C7-C8-O9 10°; C7-C8-O10-H20 -179°	0.56
4	C1-S2-C4-C5 -80°; C5-C6-C7-C8 -86°; C6-C7-C8-O9 -3°; C7-C8-O10-H20 179°	0.97